## Bond strengths, computed (isolated molecules, 298.15 K, machine-learned potential, ±2 kJ/mol)

### CC(=O)Nc1c[nH]c(Br)n1

{"bond": "C-N", "radicals_formed": "acetyl radical (C[C]=O) + [NH]c1c[nH]c(Br)n1", "bond_dissociation_enthalpy_kj_per_mol": 346}
{"bond": "C-Br", "radicals_formed": "CC(=O)Nc1c[nH][c]n1 + bromine atom ([Br])", "bond_dissociation_enthalpy_kj_per_mol": 353}
{"bond": "N-H", "radicals_formed": "CC(=O)NC1=C[N]C(Br)=N1 + hydrogen atom ([H])", "bond_dissociation_enthalpy_kj_per_mol": 362}
{"bond": "C-C", "radicals_formed": "methyl radical ([CH3]) + O=[C]Nc1c[nH]c(Br)n1", "bond_dissociation_enthalpy_kj_per_mol": 375}
{"bond": "N-H", "radicals_formed": "CC(=O)[N]c1c[nH]c(Br)n1 + hydrogen atom ([H])", "bond_dissociation_enthalpy_kj_per_mol": 404}
{"bond": "C-H", "radicals_formed": "[CH2]C(=O)Nc1c[nH]c(Br)n1 + hydrogen atom ([H])", "bond_dissociation_enthalpy_kj_per_mol": 409}
{"bond": "C-N", "radicals_formed": "CC([NH])=O + Brc1n[c]c[nH]1", "bond_dissociation_enthalpy_kj_per_mol": 496}
{"bond": "C-H", "radicals_formed": "CC(=O)Nc1[c][nH]c(Br)n1 + hydrogen atom ([H])", "bond_dissociation_enthalpy_kj_per_mol": 501}

### CC(=O)Nc1c[nH]c(C#N)n1

{"bond": "C-N", "radicals_formed": "acetyl radical (C[C]=O) + N#Cc1nc([NH])c[nH]1", "bond_dissociation_enthalpy_kj_per_mol": 357}
{"bond": "N-H", "radicals_formed": "CC(=O)NC1=C[N]C(C#N)=N1 + hydrogen atom ([H])", "bond_dissociation_enthalpy_kj_per_mol": 372}
{"bond": "C-C", "radicals_formed": "methyl radical ([CH3]) + N#Cc1nc(N[C]=O)c[nH]1", "bond_dissociation_enthalpy_kj_per_mol": 378}
{"bond": "C-H", "radicals_formed": "[CH2]C(=O)Nc1c[nH]c(C#N)n1 + hydrogen atom ([H])", "bond_dissociation_enthalpy_kj_per_mol": 410}
{"bond": "N-H", "radicals_formed": "CC(=O)[N]c1c[nH]c(C#N)n1 + hydrogen atom ([H])", "bond_dissociation_enthalpy_kj_per_mol": 416}
{"bond": "C-N", "radicals_formed": "CC([NH])=O + N#Cc1n[c]c[nH]1", "bond_dissociation_enthalpy_kj_per_mol": 498}
{"bond": "C-H", "radicals_formed": "CC(=O)Nc1[c][nH]c(C#N)n1 + hydrogen atom ([H])", "bond_dissociation_enthalpy_kj_per_mol": 513}
{"bond": "C-C", "radicals_formed": "CC(=O)Nc1c[nH][c]n1 + [C]#N", "bond_dissociation_enthalpy_kj_per_mol": 568}

### CC(=O)Nc1c[nH]c(C(=O)O)n1

{"bond": "C-N", "radicals_formed": "acetyl radical (C[C]=O) + [NH]c1c[nH]c(C(=O)O)n1", "bond_dissociation_enthalpy_kj_per_mol": 352}
{"bond": "C-C", "radicals_formed": "methyl radical ([CH3]) + O=[C]Nc1c[nH]c(C(=O)O)n1", "bond_dissociation_enthalpy_kj_per_mol": 377}
{"bond": "N-H", "radicals_formed": "CC(=O)NC1=C[N]C(C(=O)O)=N1 + hydrogen atom ([H])", "bond_dissociation_enthalpy_kj_per_mol": 398}
{"bond": "N-H", "radicals_formed": "CC(=O)[N]c1c[nH]c(C(=O)O)n1 + hydrogen atom ([H])", "bond_dissociation_enthalpy_kj_per_mol": 409}
{"bond": "C-H", "radicals_formed": "[CH2]C(=O)Nc1c[nH]c(C(=O)O)n1 + hydrogen atom ([H])", "bond_dissociation_enthalpy_kj_per_mol": 415}
{"bond": "C-O", "radicals_formed": "CC(=O)Nc1c[nH]c([C]=O)n1 + hydroxyl radical ([OH])", "bond_dissociation_enthalpy_kj_per_mol": 466}
{"bond": "O-H", "radicals_formed": "CC(=O)Nc1c[nH]c(C([O])=O)n1 + hydrogen atom ([H])", "bond_dissociation_enthalpy_kj_per_mol": 472}
{"bond": "C-C", "radicals_formed": "CC(=O)Nc1c[nH][c]n1 + O=[C]O", "bond_dissociation_enthalpy_kj_per_mol": 474}
{"bond": "C-N", "radicals_formed": "CC([NH])=O + O=C(O)c1n[c]c[nH]1", "bond_dissociation_enthalpy_kj_per_mol": 496}
{"bond": "C-H", "radicals_formed": "CC(=O)Nc1[c][nH]c(C(=O)O)n1 + hydrogen atom ([H])", "bond_dissociation_enthalpy_kj_per_mol": 513}

### CC(=O)Nc1c[nH]c(C(C)=O)n1

{"bond": "C-N", "radicals_formed": "acetyl radical (C[C]=O) + CC(=O)c1nc([NH])c[nH]1", "bond_dissociation_enthalpy_kj_per_mol": 351}
{"bond": "C-C", "radicals_formed": "methyl radical ([CH3]) + CC(=O)c1nc(N[C]=O)c[nH]1", "bond_dissociation_enthalpy_kj_per_mol": 376}
{"bond": "C-C", "radicals_formed": "CC(=O)Nc1c[nH]c([C]=O)n1 + methyl radical ([CH3])", "bond_dissociation_enthalpy_kj_per_mol": 377}
{"bond": "N-H", "radicals_formed": "CC(=O)NC1=C[N]C(C(C)=O)=N1 + hydrogen atom ([H])", "bond_dissociation_enthalpy_kj_per_mol": 397}
{"bond": "C-H", "radicals_formed": "[CH2]C(=O)c1nc(NC(C)=O)c[nH]1 + hydrogen atom ([H])", "bond_dissociation_enthalpy_kj_per_mol": 400}
{"bond": "N-H", "radicals_formed": "CC(=O)[N]c1c[nH]c(C(C)=O)n1 + hydrogen atom ([H])", "bond_dissociation_enthalpy_kj_per_mol": 408}
{"bond": "C-H", "radicals_formed": "[CH2]C(=O)Nc1c[nH]c(C(C)=O)n1 + hydrogen atom ([H])", "bond_dissociation_enthalpy_kj_per_mol": 409}
{"bond": "C-C", "radicals_formed": "CC(=O)Nc1c[nH][c]n1 + acetyl radical (C[C]=O)", "bond_dissociation_enthalpy_kj_per_mol": 450}
{"bond": "C-N", "radicals_formed": "CC([NH])=O + CC(=O)c1n[c]c[nH]1", "bond_dissociation_enthalpy_kj_per_mol": 495}
{"bond": "C-H", "radicals_formed": "CC(=O)Nc1[c][nH]c(C(C)=O)n1 + hydrogen atom ([H])", "bond_dissociation_enthalpy_kj_per_mol": 512}

### CC(=O)Nc1c[nH]c(C(N)=O)n1

{"bond": "C-N", "radicals_formed": "acetyl radical (C[C]=O) + [NH]c1c[nH]c(C(N)=O)n1", "bond_dissociation_enthalpy_kj_per_mol": 349}
{"bond": "C-C", "radicals_formed": "methyl radical ([CH3]) + NC(=O)c1nc(N[C]=O)c[nH]1", "bond_dissociation_enthalpy_kj_per_mol": 375}
{"bond": "N-H", "radicals_formed": "CC(=O)NC1=C[N]C(C(N)=O)=N1 + hydrogen atom ([H])", "bond_dissociation_enthalpy_kj_per_mol": 394}
{"bond": "N-H", "radicals_formed": "CC(=O)[N]c1c[nH]c(C(N)=O)n1 + hydrogen atom ([H])", "bond_dissociation_enthalpy_kj_per_mol": 405}
{"bond": "C-H", "radicals_formed": "[CH2]C(=O)Nc1c[nH]c(C(N)=O)n1 + hydrogen atom ([H])", "bond_dissociation_enthalpy_kj_per_mol": 409}
{"bond": "C-N", "radicals_formed": "CC(=O)Nc1c[nH]c([C]=O)n1 + amino radical ([NH2])", "bond_dissociation_enthalpy_kj_per_mol": 439}
{"bond": "C-C", "radicals_formed": "CC(=O)Nc1c[nH][c]n1 + N[C]=O", "bond_dissociation_enthalpy_kj_per_mol": 468}
{"bond": "N-H", "radicals_formed": "CC(=O)Nc1c[nH]c(C([NH])=O)n1 + hydrogen atom ([H])", "bond_dissociation_enthalpy_kj_per_mol": 484}
{"bond": "C-N", "radicals_formed": "CC([NH])=O + NC(=O)c1n[c]c[nH]1", "bond_dissociation_enthalpy_kj_per_mol": 494}
{"bond": "C-H", "radicals_formed": "CC(=O)Nc1[c][nH]c(C(N)=O)n1 + hydrogen atom ([H])", "bond_dissociation_enthalpy_kj_per_mol": 513}

### CC(=O)Nc1c[nH]c(C2CC2)n1

{"bond": "C-N", "radicals_formed": "acetyl radical (C[C]=O) + [NH]c1c[nH]c(C2CC2)n1", "bond_dissociation_enthalpy_kj_per_mol": 342}
{"bond": "N-H", "radicals_formed": "CC(=O)NC1=C[N]C(C2CC2)=N1 + hydrogen atom ([H])", "bond_dissociation_enthalpy_kj_per_mol": 355}
{"bond": "C-C", "radicals_formed": "methyl radical ([CH3]) + O=[C]Nc1c[nH]c(C2CC2)n1", "bond_dissociation_enthalpy_kj_per_mol": 373}
{"bond": "N-H", "radicals_formed": "CC(=O)[N]c1c[nH]c(C2CC2)n1 + hydrogen atom ([H])", "bond_dissociation_enthalpy_kj_per_mol": 396}
{"bond": "C-H", "radicals_formed": "[CH2]C(=O)Nc1c[nH]c(C2CC2)n1 + hydrogen atom ([H])", "bond_dissociation_enthalpy_kj_per_mol": 408}
{"bond": "C-H", "radicals_formed": "CC(=O)Nc1c[nH]c([C]2CC2)n1 + hydrogen atom ([H])", "bond_dissociation_enthalpy_kj_per_mol": 414}
{"bond": "C-H", "radicals_formed": "CC(=O)Nc1c[nH]c(C2[CH]C2)n1 + hydrogen atom ([H])", "bond_dissociation_enthalpy_kj_per_mol": 463}
{"bond": "C-H", "radicals_formed": "CC(=O)Nc1[c][nH]c(C2CC2)n1 + hydrogen atom ([H])", "bond_dissociation_enthalpy_kj_per_mol": 494}
{"bond": "C-N", "radicals_formed": "CC([NH])=O + [c]1c[nH]c(C2CC2)n1", "bond_dissociation_enthalpy_kj_per_mol": 495}
{"bond": "C-C", "radicals_formed": "CC(=O)Nc1c[nH][c]n1 + [CH]1CC1", "bond_dissociation_enthalpy_kj_per_mol": 504}

### CC(=O)Nc1c[nH]c(CN)n1

{"bond": "C-N", "radicals_formed": "[CH2]c1nc(NC(C)=O)c[nH]1 + amino radical ([NH2])", "bond_dissociation_enthalpy_kj_per_mol": 310}
{"bond": "C-N", "radicals_formed": "acetyl radical (C[C]=O) + [NH]c1c[nH]c(CN)n1", "bond_dissociation_enthalpy_kj_per_mol": 343}
{"bond": "C-H", "radicals_formed": "CC(=O)Nc1c[nH]c([CH]N)n1 + hydrogen atom ([H])", "bond_dissociation_enthalpy_kj_per_mol": 351}
{"bond": "C-C", "radicals_formed": "methyl radical ([CH3]) + NCc1nc(N[C]=O)c[nH]1", "bond_dissociation_enthalpy_kj_per_mol": 372}
{"bond": "N-H", "radicals_formed": "CC(=O)NC1=C[N]C(CN)=N1 + hydrogen atom ([H])", "bond_dissociation_enthalpy_kj_per_mol": 372}
{"bond": "N-H", "radicals_formed": "CC(=O)[N]c1c[nH]c(CN)n1 + hydrogen atom ([H])", "bond_dissociation_enthalpy_kj_per_mol": 398}
{"bond": "C-H", "radicals_formed": "[CH2]C(=O)Nc1c[nH]c(CN)n1 + hydrogen atom ([H])", "bond_dissociation_enthalpy_kj_per_mol": 408}
{"bond": "N-H", "radicals_formed": "CC(=O)Nc1c[nH]c(C[NH])n1 + hydrogen atom ([H])", "bond_dissociation_enthalpy_kj_per_mol": 418}
{"bond": "C-C", "radicals_formed": "CC(=O)Nc1c[nH][c]n1 + [CH2]N", "bond_dissociation_enthalpy_kj_per_mol": 437}
{"bond": "C-N", "radicals_formed": "CC([NH])=O + NCc1n[c]c[nH]1", "bond_dissociation_enthalpy_kj_per_mol": 495}
{"bond": "C-H", "radicals_formed": "CC(=O)Nc1[c][nH]c(CN)n1 + hydrogen atom ([H])", "bond_dissociation_enthalpy_kj_per_mol": 502}

### CC(=O)Nc1c[nH]c(Cc2ccccc2)n1

{"bond": "C-H", "radicals_formed": "CC(=O)Nc1c[nH]c([CH]c2ccccc2)n1 + hydrogen atom ([H])", "bond_dissociation_enthalpy_kj_per_mol": 342}
{"bond": "C-N", "radicals_formed": "acetyl radical (C[C]=O) + [NH]c1c[nH]c(Cc2ccccc2)n1", "bond_dissociation_enthalpy_kj_per_mol": 344}
{"bond": "N-H", "radicals_formed": "CC(=O)NC1=C[N]C(Cc2ccccc2)=N1 + hydrogen atom ([H])", "bond_dissociation_enthalpy_kj_per_mol": 369}
{"bond": "C-C", "radicals_formed": "methyl radical ([CH3]) + O=[C]Nc1c[nH]c(Cc2ccccc2)n1", "bond_dissociation_enthalpy_kj_per_mol": 373}
{"bond": "C-C", "radicals_formed": "[CH2]c1nc(NC(C)=O)c[nH]1 + phenyl radical ([c]1ccccc1)", "bond_dissociation_enthalpy_kj_per_mol": 378}
{"bond": "N-H", "radicals_formed": "CC(=O)[N]c1c[nH]c(Cc2ccccc2)n1 + hydrogen atom ([H])", "bond_dissociation_enthalpy_kj_per_mol": 399}
{"bond": "C-H", "radicals_formed": "[CH2]C(=O)Nc1c[nH]c(Cc2ccccc2)n1 + hydrogen atom ([H])", "bond_dissociation_enthalpy_kj_per_mol": 408}
{"bond": "C-C", "radicals_formed": "CC(=O)Nc1c[nH][c]n1 + benzyl radical ([CH2]c1ccccc1)", "bond_dissociation_enthalpy_kj_per_mol": 414}
{"bond": "C-H", "radicals_formed": "CC(=O)Nc1c[nH]c(Cc2[c]cccc2)n1 + hydrogen atom ([H])", "bond_dissociation_enthalpy_kj_per_mol": 472}
{"bond": "C-H", "radicals_formed": "CC(=O)Nc1c[nH]c(Cc2c[c]ccc2)n1 + hydrogen atom ([H])", "bond_dissociation_enthalpy_kj_per_mol": 472}
{"bond": "C-H", "radicals_formed": "CC(=O)Nc1c[nH]c(Cc2cc[c]cc2)n1 + hydrogen atom ([H])", "bond_dissociation_enthalpy_kj_per_mol": 473}
{"bond": "C-N", "radicals_formed": "CC([NH])=O + [c]1c[nH]c(Cc2ccccc2)n1", "bond_dissociation_enthalpy_kj_per_mol": 495}
{"bond": "C-H", "radicals_formed": "CC(=O)Nc1[c][nH]c(Cc2ccccc2)n1 + hydrogen atom ([H])", "bond_dissociation_enthalpy_kj_per_mol": 501}